**Calculated tautomeric equilibria (isolated molecules, 298.15 K, machine-learned potential, ±1.7 kJ/mol)**

tautomer A	tautomer B	ΔH (A to B) (kJ/mol)	ΔG (A to B) (kJ/mol)
C=C1NC(CN)=CO1	Cc1nc(CN)co1	-103	-106
NCC#CC=[N+]([O-])O	NCC#CC[N+](=O)[O-]	-28	-29
C=CC1C=C(O)C(O)O1	C=CC1CC(O)C(=O)O1	-94	-92
C=CC1CC(O)=C(O)O1	C=CC1CC(O)C(=O)O1	-115	-112
C=CC1CC(=O)C(O)O1	C=CC1CC(O)C(=O)O1	-58	-57
NNC1C=NC=CC1=O	NNc1cnccc1O	-99	-96
NNc1c[nH]ccc1=O	NNc1cnccc1O	-7	-5